Heats of reaction (computed, isolated molecules, 298.15 K, from a machine-learned potential, ±0.03 eV)

| reaction | reaction enthalpy (eV) | Gibbs energy of reaction (eV) | log10 K |
| --- | --- | --- | --- |
| CN=C(C)C(C)(C)C + methane, C → isobutane, CC(C)C + CN=C(C)C | 0.141 | 0.041 | -0.7 |
| CN=C(C)C(C)(C)C + hydrogen, [H][H] → CNC(C)C(C)(C)C | -0.802 | -0.391 | 6.6 |
| CN=C(C)C(F)(F)F + chlorine, ClCl → CC(=NCCl)C(F)(F)F + hydrogen chloride, Cl | -1.167 | -1.128 | 19.1 |
| CN=C(C)C(F)(F)F + chlorine, ClCl → CN=C(CCl)C(F)(F)F + hydrogen chloride, Cl | -0.987 | -0.925 | 15.6 |